# Geometry, calculated (gas phase, Å, at the energy minimum)

## C#C[C@H](CB(O)O)OC(C)=O, C6H9BO4

20
C#C[C@H](CB(O)O)OC(C)=O
O 0.310 -0.691 -0.396
H 2.222 -1.788 -1.661
H -1.367 -1.389 0.574
H 1.327 1.032 -0.031
H -3.081 2.060 -1.166
O -0.923 -2.141 -1.600
H 1.118 2.986 2.650
B 0.565 1.395 1.706
H 1.226 -2.485 -2.969
H 0.286 -0.717 2.241
C -0.840 -0.444 0.453
C -1.729 0.519 -0.200
H 1.451 -0.730 -2.839
C -2.444 1.343 -0.710
O 0.528 2.239 2.772
C 1.337 -1.657 -2.279
H -1.160 0.245 2.444
O 1.374 1.703 0.655
C 0.110 -1.557 -1.424
C -0.311 0.076 1.782

Rotational constants (GHz): 1.709, 0.699, 0.591

## C#C[C@H](CC(=C)C)OC(C)=O, C9H12O2

23
C#C[C@H](CC(=C)C)OC(C)=O
H 0.207 -0.957 -1.138
H -3.506 -1.817 1.719
H 3.643 0.428 -0.563
H 2.529 0.000 0.735
C -0.727 2.803 1.175
C -1.553 -1.740 0.881
H -0.505 0.601 -1.593
H -2.849 -3.390 1.194
H 2.789 2.165 -1.945
C 2.679 -0.027 -0.345
O -1.622 -0.422 0.605
C 1.574 0.681 -1.071
C -0.572 1.644 0.886
H -0.869 3.821 1.440
C 1.794 1.758 -1.826
C 0.192 0.111 -0.914
C -2.926 -2.335 0.958
O -0.519 -2.336 1.040
H 0.331 -0.220 1.216
H -3.436 -2.198 0.007
H 0.984 2.257 -2.340
C -0.350 0.252 0.510
H 2.716 -1.080 -0.632

Rotational constants (GHz): 1.636, 0.696, 0.555

## C#C[C@H](CCC(C)=O)OC(C)=O, C9H12O3

24
C#C[C@H](CCC(C)=O)OC(C)=O
H -3.016 -1.751 -1.225
C -0.783 1.104 0.936
C 1.527 -0.965 -0.102
H 2.379 4.237 1.592
C -2.289 -1.190 -1.811
C 0.625 1.188 0.361
C 1.884 3.364 1.245
H 2.020 -2.411 1.379
C 2.425 -2.035 0.442
H -2.541 -0.133 0.897
O 1.400 0.039 0.784
H 3.405 -1.613 0.652
H -1.401 -1.812 -1.926
H -1.079 -1.020 0.564
H -1.290 2.036 0.688
C -1.883 0.067 -1.096
H -0.707 1.038 2.021
H -2.694 -0.950 -2.789
C 1.331 2.373 0.843
H 0.586 1.195 -0.727
C -1.577 -0.067 0.384
H 2.508 -2.839 -0.281
O -1.810 1.139 -1.657
O 0.981 -0.992 -1.177

Rotational constants (GHz): 1.081, 0.773, 0.521

## C#C[C@H](CCOC)OC(C)=O, C8H12O3

23
C#C[C@H](CCOC)OC(C)=O
C -0.781 -1.505 -0.061
O 1.299 -0.311 0.356
H -0.059 -0.769 1.832
C 0.346 -1.223 0.928
H 2.140 -4.376 1.785
H -1.409 -2.282 0.378
H -1.732 2.316 -0.465
H -1.059 2.388 -2.111
H -2.568 -0.626 -0.868
O 0.278 1.409 1.401
C -1.634 1.783 -1.415
C 1.633 -3.476 1.543
C -1.643 -0.301 -0.377
H -1.915 0.226 0.544
C 2.046 1.837 -0.174
H -2.630 1.607 -1.832
C 1.102 0.996 0.625
H 1.776 1.743 -1.224
H 3.064 1.474 -0.056
O -0.937 0.570 -1.237
C 1.069 -2.446 1.271
H 1.969 2.871 0.142
H -0.356 -1.905 -0.983

Rotational constants (GHz): 1.562, 0.841, 0.624

## C#C[C@H](COC(C)=O)OC(C)=O, C8H10O4

22
C#C[C@H](COC(C)=O)OC(C)=O
H -0.765 -0.203 -1.301
O 1.406 0.387 -1.078
C 1.719 2.530 -0.029
H 2.758 2.422 -0.318
H 1.954 -2.470 1.719
C -1.203 0.335 -0.464
C 1.797 -2.496 0.644
C 0.389 -2.127 0.304
H -4.578 1.647 -1.334
H 1.636 2.632 1.051
C -3.612 1.281 -1.088
O -0.346 1.436 -0.114
H -2.021 -1.398 0.497
H 1.293 3.423 -0.480
H -1.675 -0.034 1.598
C -1.329 -0.594 0.734
H 2.449 -1.756 0.182
H 2.022 -3.477 0.242
O -0.053 -1.116 1.092
C -2.510 0.875 -0.823
O -0.282 -2.623 -0.560
C 0.951 1.325 -0.477

Rotational constants (GHz): 1.106, 0.815, 0.538

## C#C[C@H](Cc1ccc([N+](=O)[O-])cc1)OC(C)=O, C12H11NO4

28
C#C[C@H](Cc1ccc([N+](=O)[O-])cc1)OC(C)=O
H 2.715 1.125 -4.504
C -2.183 1.178 -2.123
O 1.200 1.043 -2.407
H -1.637 1.687 1.251
H 4.170 0.521 -3.668
C 2.384 0.402 -2.532
C 0.641 0.923 -0.041
H 0.452 1.993 0.030
O -3.441 -1.573 4.202
H -2.968 0.363 2.890
C 0.254 -1.120 1.355
C -0.152 0.163 0.984
C 3.245 1.075 -3.556
H 1.705 0.743 0.107
C -2.066 -0.032 2.451
H 0.396 -0.629 -1.511
C -1.315 0.696 1.538
C -0.483 -1.864 2.265
H 1.156 -1.537 0.927
O -2.020 -3.199 4.047
C -1.635 -1.303 2.795
C -1.058 0.848 -1.849
H -0.185 -2.856 2.565
N -2.425 -2.084 3.755
O 2.679 -0.575 -1.895
H 3.455 2.095 -3.240
H -3.174 1.461 -2.379
C 0.292 0.455 -1.458

Rotational constants (GHz): 1.148, 0.201, 0.181